Calculated conformers (isolated molecules, atoms numbered as in the SMILES, hydrogens last, machine-learned potential, ±0.004 eV)

CS(=O)(=O)c1cc(/N=C\c2ccccc2)ccc1COC(F)(F)F:

| conformer | shape | relative energy (eV) |
| --- | --- | --- |
| 1 | C1-S2-C5-C6 -92°; C6-C7-N8-C9 60°; N8-C9-C10-C11 33°; C17-C18-C19-O20 109°; C18-C19-O20-C21 -178° | 0.000 |
| 2 | C1-S2-C5-C6 94°; C6-C7-N8-C9 -62°; N8-C9-C10-C11 148°; C17-C18-C19-O20 -108°; C18-C19-O20-C21 65° | 0.001 |
| 3 | C1-S2-C5-C6 95°; C6-C7-N8-C9 113°; N8-C9-C10-C11 -26°; C17-C18-C19-O20 -108°; C18-C19-O20-C21 180° | 0.019 |
| 4 | C1-S2-C5-C6 -96°; C6-C7-N8-C9 60°; N8-C9-C10-C11 34°; C17-C18-C19-O20 27°; C18-C19-O20-C21 94° | 0.037 |
| 5 | C1-S2-C5-C6 -101°; C6-C7-N8-C9 -61°; N8-C9-C10-C11 -32°; C17-C18-C19-O20 25°; C18-C19-O20-C21 96° | 0.054 |

CO[N@]1C[C@H]1c1ccc([N+](=O)[O-])cc1:

| conformer | shape | relative energy (eV) |
| --- | --- | --- |
| 1 | C1-O2-N3-C4 166°; C4-C5-C6-C7 45°; C8-C9-N10-O11 -179° | 0.000 |
| 2 | C1-O2-N3-C4 -102°; C4-C5-C6-C7 52°; C8-C9-N10-O11 1° | 0.018 |
| 3 | C1-O2-N3-C4 164°; C4-C5-C6-C7 158°; C8-C9-N10-O11 0° | 0.087 |